Computed bond dissociation enthalpies (isolated molecules, 298.15 K, ±0.02 eV):

COc1ncc(O)cn1

bond: radicals formed; bond dissociation enthalpy (eV)
- C-O: [CH3] + [O]c1ncc(O)cn1; 3.191
- C-O: C[O] + Oc1cn[c]nc1; 4.625
- C-O: COc1nc[c]cn1 + [OH]; 4.804
- C-H: [CH2]Oc1ncc(O)cn1 + [H]; 4.275
- C-H: COc1n[c]c(O)cn1 + [H]; 4.568
- O-H: COc1ncc([O])cn1 + [H]; 3.690

COc1ncc(OC(C)=O)cn1

- C-O: [CH3] + CC(=O)Oc1cnc([O])nc1; 3.354
- C-O: C[O] + CC(=O)Oc1cn[c]nc1; 4.662
- C-O: COc1nc[c]cn1 + CC([O])=O; 4.350
- C-O: COc1ncc([O])cn1 + C[C]=O; 3.238
- C-C: COc1ncc(O[C]=O)cn1 + [CH3]; 4.124
- C-H: [CH2]Oc1ncc(OC(C)=O)cn1 + [H]; 4.286
- C-H: COc1n[c]c(OC(C)=O)cn1 + [H]; 4.644
- C-H: [CH2]C(=O)Oc1cnc(OC)nc1 + [H]; 4.271

COc1ncc(S(C)(=O)=O)cn1

- C-O: [CH3] + CS(=O)(=O)c1cnc([O])nc1; 3.655
- C-O: C[O] + CS(=O)(=O)c1cn[c]nc1; 4.748
- C-S: COc1nc[c]cn1 + C[S](=O)=O; 3.654
- C-S: COc1ncc([S](=O)=O)cn1 + [CH3]; 3.148
- C-H: [CH2]Oc1ncc(S(C)(=O)=O)cn1 + [H]; 4.310
- C-H: COc1n[c]c(S(C)(=O)=O)cn1 + [H]; 4.668
- C-H: [CH2]S(=O)(=O)c1cnc(OC)nc1 + [H]; 4.522

COc1ncc(S)cn1

- C-O: [CH3] + [O]c1ncc(S)cn1; 3.234
- C-O: C[O] + Sc1cn[c]nc1; 4.691
- C-S: COc1nc[c]cn1 + [SH]; 3.892
- C-H: [CH2]Oc1ncc(S)cn1 + [H]; 4.293
- C-H: COc1n[c]c(S)cn1 + [H]; 4.645
- S-H: COc1ncc([S])cn1 + [H]; 3.423